Calculated acidities (isolated molecules, 298.15 K, ±2 kJ/mol):

c1ncc2ccc3c(c2n1)CCCN3

| ion formed | atom | deprotonation enthalpy (kJ/mol) |
| --- | --- | --- |
| c1ncc2ccc3c(c2n1)CCC[N-]3 | N | 1461.0 |

CC#CC=COCCC(=O)O

| ion formed | atom | deprotonation enthalpy (kJ/mol) |
| --- | --- | --- |
| CC#CC=COCCC(=O)[O-] | O | 1417.3 |
| CC#CC=COC[CH-]C(=O)O | C | 1492.5 |